Geometry and vibrations (calculated, isolated molecules, Å, at the energy minimum):

CO/N=C\[C@H](O)c1noc(C#Cc2nnno2)n1, C8H6N6O4

24
C8H6N6O4
O -3.0521 4.6734 -2.4604
C 1.0315 -0.2049 -0.1729
C -1.1714 3.2349 -2.4308
N -0.0958 -3.1134 1.7903
C -0.5326 2.3550 -1.9121
C 0.9343 -4.3844 3.3908
N -3.5177 5.6874 -3.3372
C -0.0036 -2.1275 0.9849
N -0.0694 0.6127 -0.2713
O 1.0638 -3.2316 2.5650
H -0.8739 -1.9577 0.3662
H 1.5176 -1.2060 2.7849
H 2.0755 -1.8402 0.6312
N 1.9350 -0.0155 -1.0951
C -1.9274 4.2642 -3.0358
N -2.6958 5.7785 -4.2724
O 1.4101 1.0136 -1.8703
C 1.2070 -1.2303 0.8952
H 1.8414 -4.4217 3.9861
O 1.4307 -0.5300 2.1042
H 0.0624 -4.2921 4.0344
H 0.8502 -5.2789 2.7778
C 0.2308 1.3220 -1.3132
N -1.6506 4.8925 -4.1395

Frequencies (harmonic, cm-1): 14, 25, 31, 48, 56, 84, 102, 128, 156, 182, 188, 206, 281, 319, 336, 369, 429, 434, 459, 476, 484, 545, 591, 682, 688, 710, 721, 744, 775, 781, 842, 861, 893, 941, 968, 1000, 1036, 1048, 1056, 1096, 1107, 1124, 1187, 1223, 1250, 1276, 1311, 1350, 1362, 1378, 1420, 1433, 1472, 1491, 1518, 1537, 1583, 1626, 1680, 2331, 3043, 3052, 3136, 3164, 3201, 3787
Zero-point energy: 98.4 kcal/mol
Entropy at 298.15 K (vibrations below 60 cm^-1 counted as 60): 551.4 J/(mol K)
Rotational constants (GHz): 1.506, 0.118, 0.112

O/C(=C\Br)Cc1ccccc1, C9H9BrO

20
C9H9BrO
C -0.3020 -1.0578 -1.1100
H 2.5214 -0.7932 -2.9665
H 3.3979 -0.0189 -0.7854
C -0.7265 -0.5445 1.3164
H -1.3399 -1.3521 -1.1999
O -2.2153 0.7794 2.5765
H 1.9059 0.0877 1.1795
H -1.4984 -1.3149 1.2611
H -2.6382 1.6453 2.6429
H -0.1668 -0.7326 2.2350
H -0.6441 1.7999 -0.2181
C 0.5341 -1.1168 -2.2196
C 1.5211 -0.2504 0.2259
C 1.8685 -0.7421 -2.1069
C -1.4221 0.7745 1.4805
H 0.1453 -1.4591 -3.1682
C -1.2766 1.8096 0.6503
Br -2.2077 3.4198 0.9639
C 0.1826 -0.6258 0.1232
C 2.3608 -0.3080 -0.8809

Frequencies (harmonic, cm-1): 28, 56, 59, 176, 189, 214, 333, 336, 410, 439, 486, 542, 562, 612, 629, 711, 719, 760, 778, 851, 860, 918, 942, 943, 988, 1006, 1020, 1050, 1100, 1144, 1173, 1199, 1203, 1232, 1264, 1334, 1341, 1362, 1409, 1481, 1488, 1536, 1634, 1656, 1702, 3040, 3082, 3173, 3174, 3188, 3198, 3209, 3270, 3732
Zero-point energy: 98.6 kcal/mol
Entropy at 298.15 K (vibrations below 60 cm^-1 counted as 60): 431.8 J/(mol K)
Rotational constants (GHz): 1.584, 0.358, 0.325

NS(=O)(=O)[C@H]1CC[C@H](OC(F)(F)F)C1, C6H10F3NO3S

24
C6H10F3NO3S
S 2.5182 0.2576 0.3068
H -1.6280 2.1775 0.4426
H -0.4894 0.7774 2.0891
F -3.9081 -0.3007 -1.1108
F -3.8966 -1.5963 0.6107
C -1.2133 0.3064 -0.5815
C 0.0572 -0.5330 -0.6269
O 3.1861 0.4478 1.5552
C -3.1299 -1.0421 -0.3112
F -2.6269 -2.0191 -1.0811
H 3.4397 -0.9473 -1.3127
H 0.6233 -0.2406 -1.5116
H 3.7897 -1.5595 0.2103
O 2.5308 1.2721 -0.7037
C 0.8268 -0.1501 0.6533
H -0.1959 2.1739 -0.6039
H -0.1480 -1.5967 -0.6887
H -1.6677 0.4604 -1.5572
O -2.1860 -0.3223 0.2965
C 0.1142 1.0914 1.2404
N 3.0961 -1.1235 -0.3799
C -0.7809 1.5863 0.1042
H 0.8751 -0.9669 1.3698
H 0.8138 1.8472 1.5902

Frequencies (harmonic, cm-1): 27, 34, 64, 87, 101, 159, 190, 198, 243, 303, 330, 352, 387, 425, 446, 482, 513, 546, 588, 627, 635, 644, 679, 695, 776, 843, 878, 896, 928, 938, 948, 964, 1021, 1058, 1079, 1092, 1096, 1171, 1182, 1188, 1219, 1227, 1263, 1282, 1311, 1320, 1324, 1337, 1360, 1374, 1404, 1419, 1475, 1489, 1506, 1594, 3070, 3076, 3083, 3110, 3119, 3131, 3140, 3155, 3538, 3649
Zero-point energy: 112.6 kcal/mol
Entropy at 298.15 K (vibrations below 60 cm^-1 counted as 60): 486.8 J/(mol K)
Rotational constants (GHz): 1.551, 0.286, 0.275

O=C(N[C@H]1CCCS1)[C@H]1NCc2ccc([N+](=O)[O-])cc2N1, C13H16N4O3S

37
C13H16N4O3S
N 1.0068 -0.7850 0.3138
N -2.2782 0.9655 5.5937
O -1.9047 0.0097 -1.6292
H 1.1673 -2.3716 1.6528
H -2.5725 1.0807 2.9743
H 1.0538 -1.0094 -1.9661
C -0.7894 -0.4144 -1.3659
H -1.0430 -0.8759 -3.9314
C 0.3202 -0.7052 2.7080
H 1.3284 0.1765 0.2579
H -0.5839 1.1755 -5.0262
H -2.0339 0.3708 0.6683
O -2.0124 0.7873 6.7733
C -0.2477 -0.3036 5.0339
O -3.2414 1.5980 5.1860
C -1.3735 0.3781 4.5961
C 2.0013 0.3510 -5.1768
C 0.5922 -0.8361 4.0666
H -0.7653 -1.8114 0.2274
C -1.6852 0.5356 3.2593
H 3.0800 0.2554 -5.0851
C -0.0812 -0.4259 -3.6950
C -0.4194 -0.7796 0.0664
C -0.0507 1.0504 -4.0823
S 1.2263 -1.2242 -4.6713
H 1.9228 1.3936 -3.2950
N -1.0901 0.1480 0.9464
H 2.2903 -1.0555 1.9320
C -0.8362 -0.0181 2.2994
N 0.1750 -0.6271 -2.2774
H 1.5415 2.4118 -4.6843
H -0.0469 -0.3988 6.0881
H -0.5590 1.6400 -3.3216
H 1.7497 0.5453 -6.2179
H 1.4860 -1.3643 4.3733
C 1.4152 1.4162 -4.2606
C 1.2580 -1.2836 1.6689

Frequencies (harmonic, cm-1): 17, 34, 48, 50, 62, 89, 99, 110, 139, 204, 208, 221, 232, 256, 310, 313, 350, 363, 410, 442, 475, 497, 513, 525, 548, 566, 572, 577, 600, 638, 657, 697, 716, 734, 742, 753, 781, 823, 833, 852, 873, 898, 902, 908, 908, 939, 965, 972, 978, 1017, 1037, 1060, 1086, 1104, 1110, 1118, 1144, 1161, 1170, 1184, 1213, 1219, 1247, 1249, 1270, 1275, 1292, 1306, 1337, 1340, 1341, 1360, 1368, 1377, 1386, 1389, 1433, 1487, 1490, 1491, 1494, 1507, 1510, 1534, 1540, 1588, 1642, 1668, 1738, 2963, 3040, 3050, 3056, 3070, 3094, 3101, 3106, 3121, 3133, 3177, 3219, 3244, 3486, 3590, 3604
Zero-point energy: 185.5 kcal/mol
Entropy at 298.15 K (vibrations below 60 cm^-1 counted as 60): 586.7 J/(mol K)
Rotational constants (GHz): 0.892, 0.100, 0.095

NCC(=O)COS(=O)(=O)O, C3H7NO5S

17
C3H7NO5S
O -0.3261 -1.4758 1.1976
O -0.8292 0.8795 0.8786
H 0.5345 -1.1897 0.7317
N 1.6643 -0.6266 -0.3109
S -0.9438 -0.2834 1.9642
H 1.7297 0.7631 -1.9429
C 1.1697 0.5624 -1.0310
H 2.5367 -0.4104 0.1536
O -0.5735 -0.0539 -2.5376
H -2.0802 -0.2190 -0.3886
O -0.1051 0.1546 3.0136
C -1.3759 0.6104 -0.4141
H 1.2354 1.4144 -0.3589
C -0.2811 0.3288 -1.4306
O -2.3061 -0.5940 2.1786
H -1.9068 1.5075 -0.7292
H 1.8574 -1.3678 -0.9741

Frequencies (harmonic, cm-1): 38, 66, 101, 170, 226, 252, 305, 368, 390, 423, 486, 490, 539, 564, 603, 615, 771, 798, 903, 929, 995, 1007, 1054, 1072, 1084, 1172, 1244, 1265, 1283, 1330, 1368, 1419, 1435, 1473, 1493, 1502, 1652, 1787, 2720, 3070, 3077, 3138, 3139, 3498, 3582
Zero-point energy: 78.5 kcal/mol
Entropy at 298.15 K (vibrations below 60 cm^-1 counted as 60): 411.8 J/(mol K)
Rotational constants (GHz): 2.155, 0.861, 0.739

O=[N+]([O-])C[SiH2]Cc1ccccc1, C8H11NO2Si

23
C8H11NO2Si
N 2.9062 1.3276 -0.5132
H -4.1249 0.9589 -0.4052
C -0.9167 0.9663 0.6981
H 1.1149 -2.1191 -1.3069
H 2.4727 0.2738 -2.2503
C -0.6745 -0.4084 0.7413
C 2.0116 0.4295 -1.2801
H 3.0996 -1.7129 0.0215
C -2.1522 1.4552 0.2865
H 0.5734 -1.8903 1.6723
Si 1.7638 -1.2054 -0.3473
H 1.1765 -0.2425 1.8213
H -0.1307 1.6509 0.9901
H -2.3245 2.5223 0.2651
O 2.4366 1.8584 0.4874
C -3.1634 0.5787 -0.0910
C -2.9302 -0.7918 -0.0551
H -3.7107 -1.4822 -0.3425
C -1.6945 -1.2796 0.3542
C 0.6737 -0.9378 1.1477
O 4.0576 1.4538 -0.8947
H -1.5214 -2.3482 0.3819
H 1.0571 0.9427 -1.3810

Frequencies (harmonic, cm-1): 22, 41, 58, 80, 95, 151, 197, 261, 338, 411, 462, 480, 488, 549, 594, 627, 650, 665, 712, 716, 741, 790, 818, 826, 852, 865, 902, 933, 947, 954, 991, 1007, 1018, 1051, 1082, 1138, 1174, 1190, 1200, 1203, 1233, 1242, 1329, 1366, 1405, 1449, 1450, 1488, 1532, 1598, 1630, 1651, 2254, 2262, 3045, 3088, 3102, 3168, 3169, 3178, 3188, 3196, 3208
Zero-point energy: 110.8 kcal/mol
Entropy at 298.15 K (vibrations below 60 cm^-1 counted as 60): 458.8 J/(mol K)
Rotational constants (GHz): 1.622, 0.469, 0.407